## Bond dissociation enthalpy by substituent (computed, gas phase, 298.15 K, machine-learned potential, ±0.02 eV)

substituent: molecule | product | bond dissociation enthalpy (eV)
- methylthio: CSCCCCC=[N+]=[N-] | CS[CH]CCCC=[N+]=[N-] + [H] | 4.003
- carboxy: [N-]=[N+]=CCCCCC(=O)O | [N-]=[N+]=CCCC[CH]C(=O)O + [H] | 4.042
- methoxycarbonyl: COC(=O)CCCCC=[N+]=[N-] | COC(=O)[CH]CCCC=[N+]=[N-] + [H] | 4.084
- chloro: [N-]=[N+]=CCCCCCl | [N-]=[N+]=CCCC[CH]Cl + [H] | 4.227
- acetoxy: CC(=O)OCCCCC=[N+]=[N-] | CC(=O)O[CH]CCCC=[N+]=[N-] + [H] | 4.261
- isopropyl: CC(C)CCCCC=[N+]=[N-] | CC(C)[CH]CCCC=[N+]=[N-] + [H] | 4.276
- bromo: [N-]=[N+]=CCCCCBr | [N-]=[N+]=CCCC[CH]Br + [H] | 4.278
- H: CCCCC=[N+]=[N-] | [CH2]CCCC=[N+]=[N-] + [H] | 4.387

- dimethylamino: CN(C)c1cccc(CCC(C)(C)C)c1 | CN(C)c1c[c]cc(CCC(C)(C)C)c1 + [H] | 4.857
- isopropyl: CC(C)c1cccc(CCC(C)(C)C)c1 | CC(C)c1c[c]cc(CCC(C)(C)C)c1 + [H] | 4.868
- methyl: Cc1cccc(CCC(C)(C)C)c1 | Cc1c[c]cc(CCC(C)(C)C)c1 + [H] | 4.869
- cyclopropyl: CC(C)(C)CCc1cccc(C2CC2)c1 | CC(C)(C)CCc1c[c]cc(C2CC2)c1 + [H] | 4.870
- mercapto: CC(C)(C)CCc1cccc(S)c1 | CC(C)(C)CCc1c[c]cc(S)c1 + [H] | 4.874
- vinyl: C=Cc1cccc(CCC(C)(C)C)c1 | C=Cc1c[c]cc(CCC(C)(C)C)c1 + [H] | 4.875
- bromo: CC(C)(C)CCc1cccc(Br)c1 | CC(C)(C)CCc1c[c]cc(Br)c1 + [H] | 4.882
- chloro: CC(C)(C)CCc1cccc(Cl)c1 | CC(C)(C)CCc1c[c]cc(Cl)c1 + [H] | 4.886
- fluoro: CC(C)(C)CCc1cccc(F)c1 | CC(C)(C)CCc1c[c]cc(F)c1 + [H] | 4.890
- trifluoromethyl: CC(C)(C)CCc1cccc(C(F)(F)F)c1 | CC(C)(C)CCc1c[c]cc(C(F)(F)F)c1 + [H] | 4.904
- cyano: CC(C)(C)CCc1cccc(C#N)c1 | CC(C)(C)CCc1c[c]cc(C#N)c1 + [H] | 4.908
- nitro: CC(C)(C)CCc1cccc([N+](=O)[O-])c1 | CC(C)(C)CCc1c[c]cc([N+](=O)[O-])c1 + [H] | 4.911

- vinyl: C=CCNC(=O)NCC(C)(C)C | [CH2]C=C + CC(C)(C)CNC([NH])=O | 3.260
- methoxycarbonyl: COC(=O)CNC(=O)NCC(C)(C)C | [CH2]C(=O)OC + CC(C)(C)CNC([NH])=O | 3.759
- dimethylamino: CN(C)CNC(=O)NCC(C)(C)C | [CH2]N(C)C + CC(C)(C)CNC([NH])=O | 3.770
- cyclopropyl: CC(C)(C)CNC(=O)NCC1CC1 | CC(C)(C)CNC([NH])=O + [CH2]C1CC1 | 3.799
- H: CNC(=O)NCC(C)(C)C | [CH3] + CC(C)(C)CNC([NH])=O | 3.835
- methyl: CCNC(=O)NCC(C)(C)C | [CH2]C + CC(C)(C)CNC([NH])=O | 3.886
- acetamido: CC(=O)NCNC(=O)NCC(C)(C)C | [CH2]NC(C)=O + CC(C)(C)CNC([NH])=O | 3.886
- ethyl: CCCNC(=O)NCC(C)(C)C | [CH2]CC + CC(C)(C)CNC([NH])=O | 3.906
- bromo: CC(C)(C)CNC(=O)NCBr | CC(C)(C)CNC([NH])=O + [CH2]Br | 3.977
- nitro: CC(C)(C)CNC(=O)NC[N+](=O)[O-] | CC(C)(C)CNC([NH])=O + [CH2][N+](=O)[O-] | 4.041
- acetoxy: CC(=O)OCNC(=O)NCC(C)(C)C | [CH2]OC(C)=O + CC(C)(C)CNC([NH])=O | 4.106
- methylsulfonyl: CC(C)(C)CNC(=O)NCS(C)(=O)=O | CC(C)(C)CNC([NH])=O + [CH2]S(C)(=O)=O | 4.130